**Bond dissociation enthalpy by substituent, calculated (isolated molecules, 298.15 K, ±2 kJ/mol)**

| substituent | molecule | product | bond dissociation enthalpy (kJ/mol) |
| --- | --- | --- | --- |
| H | CNS(=O)(=O)c1cccc(C)c1 | [CH3] + Cc1cccc(S([NH])(=O)=O)c1 | 370.0 |
| nitro | Cc1cccc(S(=O)(=O)NC[N+](=O)[O-])c1 | Cc1cccc(S([NH])(=O)=O)c1 + [CH2][N+](=O)[O-] | 380.3 |
| methylsulfonyl | Cc1cccc(S(=O)(=O)NCS(C)(=O)=O)c1 | Cc1cccc(S([NH])(=O)=O)c1 + [CH2]S(C)(=O)=O | 383.0 |
| methoxycarbonyl | COC(=O)CNS(=O)(=O)c1cccc(C)c1 | [CH2]C(=O)OC + Cc1cccc(S([NH])(=O)=O)c1 | 360.7 |
| isopropyl | Cc1cccc(S(=O)(=O)NCC(C)C)c1 | Cc1cccc(S([NH])(=O)=O)c1 + [CH2]C(C)C | 378.0 |
| amino | Cc1cccc(S(=O)(=O)NCN)c1 | Cc1cccc(S([NH])(=O)=O)c1 + [CH2]N | 359.3 |
| phenyl | Cc1cccc(S(=O)(=O)NCc2ccccc2)c1 | Cc1cccc(S([NH])(=O)=O)c1 + [CH2]c1ccccc1 | 329.1 |
| aminomethyl | Cc1cccc(S(=O)(=O)NCCN)c1 | Cc1cccc(S([NH])(=O)=O)c1 + [CH2]CN | 386.2 |
| acetamido | CC(=O)NCNS(=O)(=O)c1cccc(C)c1 | [CH2]NC(C)=O + Cc1cccc(S([NH])(=O)=O)c1 | 364.6 |
| methylthio | CSCNS(=O)(=O)c1cccc(C)c1 | [CH2]SC + Cc1cccc(S([NH])(=O)=O)c1 | 344.4 |
| methyl | CCNS(=O)(=O)c1cccc(C)c1 | [CH2]C + Cc1cccc(S([NH])(=O)=O)c1 | 374.0 |
| dimethylamino | Cc1cccc(S(=O)(=O)NCN(C)C)c1 | Cc1cccc(S([NH])(=O)=O)c1 + [CH2]N(C)C | 350.7 |
| vinyl | C=CCNS(=O)(=O)c1cccc(C)c1 | [CH2]C=C + Cc1cccc(S([NH])(=O)=O)c1 | 313.2 |
| ethynyl | C#CCNS(=O)(=O)c1cccc(C)c1 | C#C[CH2] + Cc1cccc(S([NH])(=O)=O)c1 | 318.7 |
| carbamoyl | Cc1cccc(S(=O)(=O)NCC(N)=O)c1 | Cc1cccc(S([NH])(=O)=O)c1 + [CH2]C(N)=O | 363.3 |
| tert-butyl | Cc1cccc(S(=O)(=O)NCC(C)(C)C)c1 | Cc1cccc(S([NH])(=O)=O)c1 + [CH2]C(C)(C)C | 380.8 |
| acetoxy | CC(=O)OCNS(=O)(=O)c1cccc(C)c1 | [CH2]OC(C)=O + Cc1cccc(S([NH])(=O)=O)c1 | 396.3 |
| cyclopropyl | Cc1cccc(S(=O)(=O)NCC2CC2)c1 | Cc1cccc(S([NH])(=O)=O)c1 + [CH2]C1CC1 | 366.8 |
| acetyl | CC(=O)CNS(=O)(=O)c1cccc(C)c1 | [CH2]C(C)=O + Cc1cccc(S([NH])(=O)=O)c1 | 355.6 |
| formyl | Cc1cccc(S(=O)(=O)NCC=O)c1 | Cc1cccc(S([NH])(=O)=O)c1 + [CH2]C=O | 344.2 |

| substituent | molecule | product | bond dissociation enthalpy (kJ/mol) |
| --- | --- | --- | --- |
| H | COc1ccsc1 | COc1c[c]sc1 + [H] | 492.0 |
| dimethylamino | COc1cscc1N(C)C | COc1cs[c]c1N(C)C + [H] | 491.7 |
| methylthio | COc1cscc1SC | COc1cs[c]c1SC + [H] | 495.5 |
| methyl | COc1cscc1C | COc1cs[c]c1C + [H] | 492.0 |
| phenyl | COc1cscc1-c1ccccc1 | COc1cs[c]c1-c1ccccc1 + [H] | 491.9 |
| benzyl | COc1cscc1Cc1ccccc1 | COc1cs[c]c1Cc1ccccc1 + [H] | 494.5 |
| carboxy | COc1cscc1C(=O)O | COc1cs[c]c1C(=O)O + [H] | 501.1 |
| bromo | COc1cscc1Br | COc1cs[c]c1Br + [H] | 498.3 |
| nitro | COc1cscc1[N+](=O)[O-] | COc1cs[c]c1[N+](=O)[O-] + [H] | 503.2 |
| trifluoromethyl | COc1cscc1C(F)(F)F | COc1cs[c]c1C(F)(F)F + [H] | 498.6 |
| cyano | COc1cscc1C#N | COc1cs[c]c1C#N + [H] | 499.0 |
| acetyl | COc1cscc1C(C)=O | COc1cs[c]c1C(C)=O + [H] | 499.0 |
| chloro | COc1cscc1Cl | COc1cs[c]c1Cl + [H] | 499.3 |
| hydroxy | COc1cscc1O | COc1cs[c]c1O + [H] | 500.3 |
| ethyl | CCc1cscc1OC | CCc1[c]scc1OC + [H] | 491.2 |
| fluoro | COc1cscc1F | COc1cs[c]c1F + [H] | 501.7 |
| mercapto | COc1cscc1S | COc1cs[c]c1S + [H] | 495.7 |
| cyclopropyl | COc1cscc1C1CC1 | COc1cs[c]c1C1CC1 + [H] | 491.3 |
| vinyl | C=Cc1cscc1OC | C=Cc1[c]scc1OC + [H] | 492.8 |
| amino | COc1cscc1N | COc1cs[c]c1N + [H] | 495.4 |

| substituent | molecule | product | bond dissociation enthalpy (kJ/mol) |
| --- | --- | --- | --- |
| amino | CC(=O)Nc1coc(N)n1 | CC(=O)Nc1[c]oc(N)n1 + [H] | 495.3 |
| dimethylamino | CC(=O)Nc1coc(N(C)C)n1 | CC(=O)Nc1[c]oc(N(C)C)n1 + [H] | 486.2 |
| ethyl | CCc1nc(NC(C)=O)co1 | CCc1nc(NC(C)=O)[c]o1 + [H] | 516.3 |
| aminomethyl | CC(=O)Nc1coc(CN)n1 | CC(=O)Nc1[c]oc(CN)n1 + [H] | 516.2 |
| mercapto | CC(=O)Nc1coc(S)n1 | CC(=O)Nc1[c]oc(S)n1 + [H] | 511.3 |
| trifluoromethyl | CC(=O)Nc1coc(C(F)(F)F)n1 | CC(=O)Nc1[c]oc(C(F)(F)F)n1 + [H] | 518.7 |
| acetyl | CC(=O)Nc1coc(C(C)=O)n1 | CC(=O)Nc1[c]oc(C(C)=O)n1 + [H] | 516.2 |
| carbamoyl | CC(=O)Nc1coc(C(N)=O)n1 | CC(=O)Nc1[c]oc(C(N)=O)n1 + [H] | 517.8 |
| tert-butyl | CC(=O)Nc1coc(C(C)(C)C)n1 | CC(=O)Nc1[c]oc(C(C)(C)C)n1 + [H] | 515.9 |
| carboxy | CC(=O)Nc1coc(C(=O)O)n1 | CC(=O)Nc1[c]oc(C(=O)O)n1 + [H] | 518.3 |
| chloro | CC(=O)Nc1coc(Cl)n1 | CC(=O)Nc1[c]oc(Cl)n1 + [H] | 518.4 |
| cyano | CC(=O)Nc1coc(C#N)n1 | CC(=O)Nc1[c]oc(C#N)n1 + [H] | 518.0 |
| methoxycarbonyl | COC(=O)c1nc(NC(C)=O)co1 | COC(=O)c1nc(NC(C)=O)[c]o1 + [H] | 516.9 |
| methyl | CC(=O)Nc1coc(C)n1 | CC(=O)Nc1[c]oc(C)n1 + [H] | 516.7 |
| fluoro | CC(=O)Nc1coc(F)n1 | CC(=O)Nc1[c]oc(F)n1 + [H] | 520.2 |
| formyl | CC(=O)Nc1coc(C=O)n1 | CC(=O)Nc1[c]oc(C=O)n1 + [H] | 516.1 |
| methylthio | CSc1nc(NC(C)=O)co1 | CSc1nc(NC(C)=O)[c]o1 + [H] | 509.6 |
| cyclopropyl | CC(=O)Nc1coc(C2CC2)n1 | CC(=O)Nc1[c]oc(C2CC2)n1 + [H] | 517.3 |
| isopropyl | CC(=O)Nc1coc(C(C)C)n1 | CC(=O)Nc1[c]oc(C(C)C)n1 + [H] | 516.1 |
| methylsulfonyl | CC(=O)Nc1coc(S(C)(=O)=O)n1 | CC(=O)Nc1[c]oc(S(C)(=O)=O)n1 + [H] | 518.8 |